# Reaction thermochemistry, calculated (gas phase, 298.15 K, machine-learned potential, ±3 kJ/mol)

reaction: type, ΔH (kJ/mol), Gibbs energy of reaction (kJ/mol)
COc1cccc(C(=O)CCN)c1 + chlorine (ClCl) = COc1cc(C(=O)CCN)ccc1Cl + hydrogen chloride (Cl): chlorination of the aromatic ring, -116, -113
COc1cccc(C(=O)CCN)c1 + nitric acid (O[N+](=O)[O-]) = COc1cccc(C(=O)CCN)c1[N+](=O)[O-] + water (O): nitration of the aromatic ring with nitric acid, -83, -78
COc1cccc(C(=O)CCO)c1 + chlorine (ClCl) = COc1cc(C(=O)CCO)ccc1Cl + hydrogen chloride (Cl): chlorination of the aromatic ring, -115, -113
COc1cccc(C(=O)CCO)c1 + nitric acid (O[N+](=O)[O-]) = COc1cc(C(=O)CCO)cc([N+](=O)[O-])c1 + water (O): nitration of the aromatic ring with nitric acid, -121, -116
COc1cccc(C(=O)CF)c1 + water (O) = COc1cccc(C(O)(O)CF)c1: hydration of the carbonyl group, -30, 20
COc1cccc(C(=O)CF)c1 + methane (C) = COc1cccc(C)c1 + O=CCF: exchange of groups with methane, 41, 26
COc1cccc(C(=O)CNC(C)=O)c1 + methylamine (CN) = CN=C(CNC(C)=O)c1cccc(OC)c1 + water (O): imine formation with methylamine, 0, 6